Bonds broken and formed (computed, isolated molecules, 298.15 K, bond dissociation enthalpies in kJ/mol, machine-learned potential, ±2 kJ/mol):

O=Cc1cccc(OCc2ccccc2)c1 + bromine, BrBr → O=Cc1cccc(OCBr)c1 + bromobenzene, Brc1ccccc1
Broken: C-C in O=Cc1cccc(OCc2ccccc2)c1 422.5, Br-Br in bromine, BrBr 192.5
Formed: C-Br in O=Cc1cccc(OCBr)c1 285.9, C-Br in bromobenzene, Brc1ccccc1 343.3
ΔH = 615.0 - 629.2 = -14.2 kJ/mol

CC1NCCC1C=NO + chlorine, ClCl → CC1NCCC1(Cl)C=NO + hydrogen chloride, Cl
Broken: C-H in CC1NCCC1C=NO 349.3, Cl-Cl in chlorine, ClCl 242.0
Formed: C-Cl in CC1NCCC1(Cl)C=NO 289.0, H-Cl in hydrogen chloride, Cl 431.1
ΔH = 591.3 - 720.1 = -128.8 kJ/mol